Reaction energies, computed (isolated molecules, 298.15 K, ±0.03 eV)

reaction: heat of reaction (eV), Gibbs energy of reaction (eV)
- N#CCC(=O)OC[N+](=O)[O-] + O ⇌ NC(=O)CC(=O)OC[N+](=O)[O-]: -0.968, -0.460
- N#CCC(=O)OC[N+](=O)[O-] + ClCl ⇌ N#CC(Cl)C(=O)OC[N+](=O)[O-] + Cl: -0.807, -0.774
- N#CCCC(=O)OCCO ⇌ N#CCCC(=O)OCC=O + [H][H]: 0.900, 0.480
- N#CCCC(=O)OCCO + C ⇌ CCOC(=O)CCC#N + CO: 0.269, 0.112
- N#CCCOC(=O)CCF + ClCl ⇌ N#CCC(Cl)OC(=O)CCF + Cl: -1.231, -1.228
- N#CCCOC(=O)CCF + ClCl ⇌ N#CCCOC(=O)CC(F)Cl + Cl: -1.298, -1.258
- N#CCCOC(=O)CCO + O ⇌ NC(=O)CCOC(=O)CCO: -0.836, -0.320
- N#CCCOC(=O)CCO + C ⇌ CC#N + CCOC(=O)CCO: -0.008, -0.075
- N#CCOC(=O)CBr + C ⇌ CC#N + COC(=O)CBr: -0.150, -0.210
- N#CCOC(=O)CBr + Cl ⇌ N#CCOC(=O)CCl + Br: 0.117, 0.112
- N#CCOC(=O)CC#N + C ⇌ CCC#N + N#CCOC=O: 0.174, 0.092
- N#CCOC(=O)CC#N + O ⇌ N#CCC(=O)OCC(N)=O: -1.051, -0.569
- N#CCOC(=O)CC(=O)OO + C ⇌ C#N + CCOC(=O)CC(=O)OO: 0.047, 0.022
- N#CCOC(=O)CC(=O)OO + O ⇌ N#CCO + O=C(O)CC(=O)OO: 0.080, 0.005
- N#CCOC(=O)CC(F)(F)F + O ⇌ N#CCO + O=C(O)CC(F)(F)F: 0.061, -0.006
- N#CCOC(=O)CC(F)(F)F + O ⇌ NC(=O)COC(=O)CC(F)(F)F: -1.023, -0.533